Reaction thermochemistry, computed (isolated molecules, 298.15 K, machine-learned potential, ±0.6 kcal/mol):

| reaction | type | ΔH (kcal/mol) | Gibbs energy of reaction (kcal/mol) |
| --- | --- | --- | --- |
| OB(O)C1C=CC1 + BrBr ⇌ OB(O)C1CC(Br)C1Br | addition of bromine to the C=C bond | -34.6 | -23.3 |
| OB(O)C1C=CC1 + Cl ⇌ OB(O)C1CC(Cl)C1 | addition of hydrogen chloride to the C=C bond | -19.2 | -8.3 |
| OC1=CCC1 + Cl ⇌ OC1CCC1Cl | addition of hydrogen chloride to the C=C bond | -16.2 | -5.6 |
| OC1=CCC1 + ClCl ⇌ OC1=CCC1Cl + Cl | chlorination of a saturated carbon | -30.2 | -30.0 |
| OCC1=CCC1 + Cl ⇌ OCC1CCC1Cl | addition of hydrogen chloride to the C=C bond | -20.4 | -9.4 |
| OCC1=CCC1 + O ⇌ OCC1CCC1O | addition of water to the C=C bond | -15.5 | -3.4 |
| OCCC1C=C(Br)C1 + Cl ⇌ OCCC1C=C(Cl)C1 + Br | exchange of bromine for chlorine | 1.1 | 1.1 |
| OCCC1C=C(Br)C1 ⇌ C=CC1C=C(Br)C1 + O | loss of water | 8.4 | -2.6 |
| OCCC1C=C(OC(F)(F)F)C1 ⇌ C=CC1C=C(OC(F)(F)F)C1 + O | loss of water | 8.4 | -2.8 |
| OCCC1C=C(OC(F)(F)F)C1 + O ⇌ OCCC1CC(OC(F)(F)F)C1O | addition of water to the C=C bond | -18.9 | -6.3 |
| OCCC1C=C(Oc2ccccc2)C1 + C ⇌ CC1C=C(Oc2ccccc2)C1 + CCO | exchange of groups with methane | 2.5 | 0.3 |
| OCCC1C=C(Oc2ccccc2)C1 ⇌ O=CCC1C=C(Oc2ccccc2)C1 + [H][H] | loss of hydrogen from the alcohol | 16.0 | 7.4 |
| OCCC1C=C(c2cccs2)C1 ⇌ O=CCC1C=C(c2cccs2)C1 + [H][H] | loss of hydrogen from the alcohol | 16.3 | 7.6 |
| OCCC1C=C(c2cccs2)C1 + ClCl ⇌ OCCC1C=C(c2ccc(Cl)s2)C1 + Cl | chlorination of the aromatic ring | -25.5 | -24.8 |
| OCCC1C=CC1 + C ⇌ CCC1C=CC1 + CO | exchange of groups with methane | 5.4 | 3.6 |
| OCCC1C=CC1 + ClCl ⇌ OCCC1(Cl)C=CC1 + Cl | chlorination of a saturated carbon | -32.9 | -32.1 |
| SC1=CC(Br)C1 + ClCl ⇌ SC1=CC(Cl)(Br)C1 + Cl | chlorination of a saturated carbon | -27.4 | -26.8 |
| SC1=CC(Br)C1 + O ⇌ OC1C(S)CC1Br | addition of water to the C=C bond | -13.4 | -1.6 |
| SC1=CC(C2CO2)C1 + ClCl ⇌ SC1=CC(C2(Cl)CO2)C1 + Cl | chlorination of a saturated carbon | -32.6 | -31.7 |
| SC1=CC(C2CO2)C1 + BrBr ⇌ SC1(Br)CC(C2CO2)C1Br | addition of bromine to the C=C bond | -30.6 | -18.4 |
| SC1C=C(c2ccco2)C1 + Br ⇌ SC1CC(Br)(c2ccco2)C1 | addition of hydrogen bromide to the C=C bond | -16.3 | -5.0 |
| SC1C=C(c2ccco2)C1 + [H][H] ⇌ SC1CC(c2ccco2)C1 | hydrogenation of the C=C bond | -28.8 | -19.7 |
| SC1C=CC1 + Cl ⇌ SC1CCC1Cl | addition of hydrogen chloride to the C=C bond | -20.5 | -9.9 |
| SC1C=CC1 + Cl ⇌ SC1CC(Cl)C1 | addition of hydrogen chloride to the C=C bond | -20.1 | -9.4 |